**Enthalpies of isomers of C11H15NO3 (computed, isolated molecules, 298.15 K, machine-learned potential, ±3 kJ/mol)**

isomer: enthalpy above the lowest of these (kJ/mol)
- COC/N=C(\COc1ccccc1)OC: 214
- COCCC(=N)OCOc1ccccc1: 170
- CC(=O)CCOCOCc1ccncc1: 150
- CN(C)CC(=O)OCOc1ccccc1: 126
- COc1ccc(CC(=O)[C@H](O)CN)cc1: 108
- CO[C@](O)(CC(C)=O)Cc1ccncc1: 79
- Nc1ccc([C@H](O)C(=O)CCCO)cc1: 61
- COC(=O)C[C@](N)(O)Cc1ccccc1: 0